Isomers (computed, gas phase, 298.15 K, machine-learned potential, ±0.8 kJ/mol)

**C6H7F3O2**

isomer: enthalpy above the lowest of these (kJ/mol)
CC(=O)OC/C=C\C(F)(F)F: 12.6
CC(=O)OC/C=C/C(F)(F)F: 0.0

**C4H7ClO2S**

C[S@](=O)[C@H]1O[C@H]1CCl: 5.5
C[S@](=O)[C@H]1O[C@@H]1CCl: 0.0
C[S@](=O)[C@@H]1O[C@@H]1CCl: 5.6
C[S@](=O)[C@@H]1O[C@H]1CCl: 3.0

**C5H8N2**

C=C/C=C/C=N/N: 0.0
C=C/C=C/C=N\N: 8.6
C=C/C=C\C=N/N: 15.4
C=C/C=C\C=N\N: 7.2